Isomers (computed, gas phase, 298.15 K)

C7H12O3 (±0.8 kJ/mol):

| isomer | ΔH relative to the lowest isomer listed (kJ/mol) |
| --- | --- |
| COC[C@H](O)/C=C\C(C)=O | 6 |
| COC[C@H](O)/C=C/C(C)=O | 0 |

C10H18N2O2S (±3 kJ/mol):

| isomer | ΔH relative to the lowest isomer listed (kJ/mol) |
| --- | --- |
| O=C[C@H]1CNC[C@H]2CC[C@@H](NO)[C@@H]2SC1 | 295 |
| COC(=O)N[C@]12CC[C@H](N)[C@H]1S[C@H](C)C2 | 0 |
| C1C[C@H]2N[C@H]3NCSC[C@@H]3COC[C@H]2O1 | 208 |
| O=[N+]([O-])[C@H]1CS[C@H](C[C@H]2CCCNC2)C1 | 328 |
| CSc1cc(OCNO)c(C(C)(C)C)[nH]1 | 283 |
| CC(C)N1CC[C@H](SC/C=N/O)[C@H]1C=O | 302 |
| CN1CC[C@]2(C(=O)O)NCCC[C@H]2[C@@H]1S | 56 |
| CO[C@]12C[C@@H](C(C)=O)SC[C@H]1C[C@@H]2NN | 286 |
| O=C(CC1CNNC1)[C@]1(CO)CCCS1 | 211 |
| NS(=O)(=O)[C@H]1CC[C@]23CCC[C@@H]2NC[C@H]13 | 118 |
| CN[C@H]1CC[C@@H]2C[C@H](/C=N\O)SC[C@H]2O1 | 250 |

C10H12O (±0.9 kJ/mol):

| isomer | ΔH relative to the lowest isomer listed (kJ/mol) |
| --- | --- |
| C#C/C=C/OCC(=C)CC=C | 0 |
| C#C/C=C\OCC(=C)CC=C | 2 |

C10H13NS (±0.9 kJ/mol):

| isomer | ΔH relative to the lowest isomer listed (kJ/mol) |
| --- | --- |
| CN(C)/C=C/c1cccc(S)c1 | 0 |
| CN(C)/C=C\c1cccc(S)c1 | 17 |

C6H9NO (±0.8 kJ/mol):

| isomer | ΔH relative to the lowest isomer listed (kJ/mol) |
| --- | --- |
| C#C[C@H]1C[C@H](N)CO1 | 2 |
| C#C[C@H]1C[C@@H](N)CO1 | 0 |

C12H24FN3OS (±1.2 kJ/mol):

| isomer | ΔH relative to the lowest isomer listed (kJ/mol) |
| --- | --- |
| NN[C@H]1CCCN([C@H](O)[C@H]2C[C@H](F)CCS2)CC1 | 0 |
| NN[C@H]1CCCN([C@H](O)[C@@H]2C[C@@H](F)CCS2)CC1 | 9 |
| NN[C@H]1CCCN([C@H](O)[C@@H]2C[C@H](F)CCS2)CC1 | 5 |
| NN[C@H]1CCCN([C@H](O)[C@H]2C[C@@H](F)CCS2)CC1 | 4 |

C12H9F3N4O5 (±4 kJ/mol):

| isomer | ΔH relative to the lowest isomer listed (kJ/mol) |
| --- | --- |
| C#Cc1cnc(O[C@H]2[C@H](O)[C@@H](C=O)N[C@@H]2C(F)(F)F)c([N+](=O)[O-])n1 | 547 |
| COC(=O)COC(=O)c1nc(OC(F)(F)F)nc2ncc(C)nc12 | 0 |

C7H12 (±1.4 kJ/mol):

| isomer | ΔH relative to the lowest isomer listed (kJ/mol) |
| --- | --- |
| C1CC[C@@H]2C[C@@H]2C1 | 0 |
| C=CC[C@H](C)C=C | 41 |
| CC(C)C1=CCC1 | 58 |